Computed bond dissociation enthalpy by substituent (gas phase, 298.15 K, ±0.02 eV):

substituent: molecule | product | bond dissociation enthalpy (eV)
ethyl: CCC(N)(O)CCC#N | CCC(N)([O])CCC#N + [H] | 4.558
hydroxy: N#CCCC(N)(O)O | N#CCCC(N)([O])O + [H] | 4.624
methoxy: COC(N)(O)CCC#N | COC(N)([O])CCC#N + [H] | 4.633
H: N#CCCC(N)O | N#CCCC(N)[O] + [H] | 4.646
acetyl: CC(=O)C(N)(O)CCC#N | CC(=O)C(N)([O])CCC#N + [H] | 4.651
fluoro: N#CCCC(N)(O)F | N#CCCC(N)([O])F + [H] | 4.671
nitro: N#CCCC(N)(O)[N+](=O)[O-] | N#CCCC(N)([O])[N+](=O)[O-] + [H] | 4.748

isopropenyl: C=C(C)C(O)(O)COC | C=C(C)[C](O)COC + [OH] | 3.728
dimethylphosphino: COCC(O)(O)P(C)C | COC[C](O)P(C)C + [OH] | 4.029
methylthio: COCC(O)(O)SC | COC[C](O)SC + [OH] | 4.132
H: COCC(O)O | COC[CH]O + [OH] | 4.263
methyl: COCC(C)(O)O | COC[C](C)O + [OH] | 4.299
2-hydroxyethyl: COCC(O)(O)CCO | COC[C](O)CCO + [OH] | 4.319
trifluoromethoxy: COCC(O)(O)OC(F)(F)F | COC[C](O)OC(F)(F)F + [OH] | 4.526

tert-butyl: CC(CCCO)C(C)(C)C | [CH2]C(C)C(C)(C)C + [CH2]CO | 3.799
isopropyl: CC(C)C(C)CCCO | [CH2]C(C)C(C)C + [CH2]CO | 3.816
bromo: CC(Br)CCCO | [CH2]C(C)Br + [CH2]CO | 3.819
mercapto: CC(S)CCCO | [CH2]C(C)S + [CH2]CO | 3.833
ethyl: CCC(C)CCCO | [CH2]C(C)CC + [CH2]CO | 3.845
methylthio: CSC(C)CCCO | [CH2]C(C)SC + [CH2]CO | 3.847
methyl: CC(C)CCCO | [CH2]C(C)C + [CH2]CO | 3.851
cyclopropyl: CC(CCCO)C1CC1 | [CH2]C(C)C1CC1 + [CH2]CO | 3.853
benzyl: CC(CCCO)Cc1ccccc1 | [CH2]C(C)Cc1ccccc1 + [CH2]CO | 3.861
hydroxymethyl: CC(CO)CCCO | [CH2]C(C)CO + [CH2]CO | 3.866
vinyl: C=CC(C)CCCO | [CH2]C(C)C=C + [CH2]CO | 3.887
trifluoromethyl: CC(CCCO)C(F)(F)F | [CH2]C(C)C(F)(F)F + [CH2]CO | 3.895
chloro: CC(Cl)CCCO | [CH2]C(C)Cl + [CH2]CO | 3.896
methylsulfonyl: CC(CCCO)S(C)(=O)=O | [CH2]C(C)S(C)(=O)=O + [CH2]CO | 3.897
phenyl: CC(CCCO)c1ccccc1 | [CH2]C(C)c1ccccc1 + [CH2]CO | 3.898
azidocarbonyl: CC(CCCO)C(=O)N=[N+]=[N-] | [CH2]C(C)C(=O)N=[N+]=[N-] + [CH2]CO | 3.914
aminomethyl: CC(CN)CCCO | [CH2]C(C)CN + [CH2]CO | 3.922
formyl: CC(C=O)CCCO | [CH2]C(C)C=O + [CH2]CO | 3.925
acetoxy: CC(=O)OC(C)CCCO | [CH2]C(C)OC(C)=O + [CH2]CO | 3.931
peroxycarboxy: CC(CCCO)C(=O)OO | [CH2]C(C)C(=O)OO + [CH2]CO | 3.934
carboxy: CC(CCCO)C(=O)O | [CH2]C(C)C(=O)O + [CH2]CO | 3.936
ethynyl: C#CC(C)CCCO | C#CC([CH2])C + [CH2]CO | 3.944
nitrosooxy: CC(CCCO)ON=O | [CH2]C(C)ON=O + [CH2]CO | 3.944
fluoro: CC(F)CCCO | [CH2]C(C)F + [CH2]CO | 3.953
amino: CC(N)CCCO | [CH2]C(C)N + [CH2]CO | 3.964
hydroxy: CC(O)CCCO | [CH2]C(C)O + [CH2]CO | 3.967
cyano: CC(C#N)CCCO | [CH2]C(C)C#N + [CH2]CO | 3.980
methoxy: COC(C)CCCO | [CH2]C(C)OC + [CH2]CO | 3.992
dimethylamino: CC(CCCO)N(C)C | [CH2]C(C)N(C)C + [CH2]CO | 3.994
acetyl: CC(=O)C(C)CCCO | [CH2]C(C)C(C)=O + [CH2]CO | 3.999
methoxycarbonyl: COC(=O)C(C)CCCO | [CH2]C(C)C(=O)OC + [CH2]CO | 4.000
nitro: CC(CCCO)[N+](=O)[O-] | [CH2]C(C)[N+](=O)[O-] + [CH2]CO | 4.003
carbamoyl: CC(CCCO)C(N)=O | [CH2]C(C)C(N)=O + [CH2]CO | 4.031
acetamido: CC(=O)NC(C)CCCO | [CH2]C(C)NC(C)=O + [CH2]CO | 4.056
phosphonooxy: CC(CCCO)OP(=O)(O)O | [CH2]C(C)OP(=O)(O)O + [CH2]CO | 4.173